Electron affinities of radicals (computed, isolated molecules, 298.15 K, ±1.9 kJ/mol):

radical: anion, electron affinity (kJ/mol)
CC(F)C[CH]C(N)=O: CC(F)C[CH-]C(N)=O, 168.0
CC(F)CCC([NH])=O: CC(F)CCC([NH-])=O, 290.0